# Computed bonds broken and formed (isolated molecules, 298.15 K, bond dissociation enthalpies in kcal/mol, from a machine-learned potential, ±0.6 kcal/mol)

CC(C)(C)CNC(=O)OCC(C)(C)C + F → CF + CC(C)CNC(=O)OCC(C)(C)C; broken C-C in CC(C)(C)CNC(=O)OCC(C)(C)C 88.3, F-H in F 136.3; formed C-F in CF 110.3, C-H in CC(C)CNC(=O)OCC(C)(C)C 97.7; ΔH 224.6 - 208.0 = 16.6 kcal/mol